# Geometry (computed, isolated molecules, Å, at the energy minimum)

## COC(C)(OC)[N+](=O)[O-], C4H9NO4

18
COC(C)(OC)[N+](=O)[O-] C4H9NO4
H 2.0825 -0.9440 1.3201
C -1.5946 -0.6642 -0.4415
C -0.3253 1.9094 -0.8315
H -1.4020 1.9782 -0.9806
O -0.0002 -0.9559 1.2403
H -1.6938 -1.7430 -0.4199
H 0.1594 1.5687 -1.7456
H 0.0672 2.8850 -0.5679
C -0.2337 -0.2790 0.0794
H -1.7425 -0.3170 -1.4602
H -2.3349 -0.2111 0.2138
O 0.6120 -1.8550 -1.5208
O 1.8730 -0.1436 -1.0954
O -0.0159 1.0577 0.2652
C 1.2220 -0.6522 1.9207
N 0.8529 -0.7984 -0.9635
H 1.1928 -1.2414 2.8300
H 1.2810 0.4058 2.1573

Rotational constants (GHz): 1.775, 1.706, 1.456

## COC(C)(OC)c1ccc(C(F)(F)F)cc1, C11H13F3O2

29
COC(C)(OC)c1ccc(C(F)(F)F)cc1 C11H13F3O2
F -2.0111 -2.6838 -3.7905
C 0.7668 2.6570 2.2582
H 2.6927 0.6160 1.5281
C -0.2330 0.7386 -1.2047
C -0.6525 -2.0074 -1.3516
H -0.3845 -2.0000 0.7740
F -1.0753 -1.0420 -4.8253
H -0.1705 3.0878 2.6121
C -0.2031 -0.0262 -0.0453
C -0.4721 0.1374 -2.4382
H -0.8129 -3.0746 -1.4122
C -0.6806 -1.2314 -2.5087
H 1.2205 2.0722 3.0587
O 0.5675 1.8710 1.0949
H -0.0636 1.8022 -1.1430
H -0.4938 0.7341 -3.3377
C -0.9168 -1.9104 -3.8234
H 2.1700 -0.8114 0.6133
C -1.2982 0.6586 2.0902
H -1.7256 -0.3391 2.1520
C 2.1829 -0.3444 1.5994
C -0.4182 -1.4035 -0.1274
F 0.1060 -2.7129 -4.1558
H -1.9962 1.3121 1.5709
H 1.4394 3.4595 1.9709
O 0.8697 -0.1934 2.1187
H 2.7101 -0.9879 2.2968
H -1.1311 1.0233 3.1010
C 0.0137 0.5983 1.3246

Rotational constants (GHz): 1.323, 0.240, 0.232